# Computed proton affinities (isolated molecules, 298.15 K, from a machine-learned potential, ±2 kJ/mol)

## 2-acetylthiophene, CC(=O)c1cccs1

ion formed: atom; proton affinity (kJ/mol)
CC(=[OH+])c1cccs1: O; 868.4

## NC(=O)c1coc(S)n1

NC(=O)c1coc(S)[nH+]1: N; 879.7
NC(=[OH+])c1coc(S)n1: O; 877.4
NC(=O)c1coc([SH2+])n1: S; 701.9